## Proton affinities of CC(=O)c1cscc1C1CC1 (calculated, gas phase, 298.15 K, ±0.5 kcal/mol)

ion formed	atom	proton affinity (kcal/mol)
CC(=[OH+])c1cscc1C1CC1	O	214.4